**Vibrations, calculated (isolated molecules, harmonic)**

**C[C@@H]1CC[C@H](S)[C@H]1CO, C7H14OS**

Frequencies (harmonic, cm-1): 52, 77, 125, 181, 222, 234, 262, 271, 324, 375, 421, 453, 500, 537, 586, 746, 793, 871, 896, 909, 945, 964, 1008, 1024, 1059, 1082, 1103, 1124, 1151, 1173, 1196, 1225, 1260, 1285, 1289, 1299, 1306, 1337, 1349, 1374, 1387, 1398, 1416, 1453, 1492, 1502, 1507, 1515, 1517, 2689, 2977, 2998, 3010, 3031, 3033, 3047, 3062, 3091, 3095, 3104, 3114, 3118, 3761
Zero-point energy: 126.8 kcal/mol
Entropy at 298.15 K (vibrations below 60 cm^-1 counted as 60): 415.4 J/(mol K)
Rotational constants (GHz): 1.710, 1.145, 0.731

**C[C@@H]1CC[C@@H](S)[C@@]2(/C=N/O)CCC[C@@H]12, C11H19NOS**

Frequencies (harmonic, cm-1): 60, 76, 93, 103, 163, 179, 189, 207, 218, 246, 285, 296, 303, 346, 352, 383, 404, 425, 448, 484, 524, 602, 651, 690, 780, 792, 816, 846, 862, 889, 893, 917, 934, 954, 963, 967, 1002, 1025, 1034, 1054, 1073, 1081, 1095, 1128, 1139, 1168, 1189, 1199, 1236, 1244, 1255, 1266, 1277, 1294, 1303, 1312, 1327, 1332, 1341, 1357, 1373, 1391, 1395, 1406, 1415, 1436, 1486, 1490, 1496, 1503, 1507, 1508, 1519, 1696, 2699, 2999, 3007, 3017, 3025, 3031, 3039, 3060, 3064, 3069, 3077, 3086, 3087, 3100, 3102, 3115, 3124, 3142, 3842
Zero-point energy: 180.7 kcal/mol
Entropy at 298.15 K (vibrations below 60 cm^-1 counted as 60): 494.6 J/(mol K)
Rotational constants (GHz): 0.757, 0.553, 0.387

**C[C@@H]1CC[C@H](S)[C@@]2(/C=N/O)CCC[C@@H]12, C11H19NOS**

Frequencies (harmonic, cm-1): 43, 69, 88, 98, 165, 172, 198, 227, 240, 272, 286, 305, 322, 355, 359, 401, 411, 425, 448, 471, 517, 636, 668, 702, 729, 785, 805, 852, 858, 869, 895, 915, 946, 955, 963, 970, 990, 1000, 1038, 1062, 1073, 1080, 1098, 1113, 1149, 1166, 1179, 1199, 1239, 1243, 1254, 1265, 1270, 1286, 1306, 1316, 1320, 1336, 1341, 1352, 1360, 1381, 1396, 1409, 1415, 1434, 1488, 1490, 1497, 1502, 1507, 1508, 1520, 1692, 2706, 2997, 3021, 3030, 3032, 3042, 3057, 3064, 3069, 3072, 3079, 3092, 3099, 3102, 3112, 3116, 3120, 3133, 3842
Zero-point energy: 180.8 kcal/mol
Entropy at 298.15 K (vibrations below 60 cm^-1 counted as 60): 492.5 J/(mol K)
Rotational constants (GHz): 0.772, 0.563, 0.402